Computed bond dissociation enthalpies (isolated molecules, 298.15 K, ±0.5 kcal/mol):

CC(=O)NCN(C)C(=O)CF:

bond: radicals formed, bond dissociation enthalpy (kcal/mol)
N-H: CC(=O)[N]CN(C)C(=O)CF + [H] (hydrogen atom), 110.5
C-F: [CH2]C(=O)N(C)CNC(C)=O + [F] (fluorine atom), 105.3
C-N: C[C]=O (acetyl radical) + CN(C[NH])C(=O)CF, 99.2
C-H: [CH2]C(=O)NCN(C)C(=O)CF + [H] (hydrogen atom), 98.4
C-H: CC(=O)N[CH]N(C)C(=O)CF + [H] (hydrogen atom), 95.9
C-H: [CH2]N(CNC(C)=O)C(=O)CF + [H] (hydrogen atom), 94.6
C-H: CC(=O)NCN(C)C(=O)[CH]F + [H] (hydrogen atom), 94.5
C-N: C[N]CNC(C)=O + O=[C]CF, 93.7
C-N: CC(=O)NC[N]C(=O)CF + [CH3] (methyl radical), 93.1
C-N: CC([NH])=O + [CH2]N(C)C(=O)CF, 92.9
C-C: [CH3] (methyl radical) + CN(CN[C]=O)C(=O)CF, 89.5
C-N: [CH2]NC(C)=O + C[N]C(=O)CF, 88.3
C-C: CC(=O)NCN(C)[C]=O + [CH2]F, 85.2

CC(=O)NCN(C)C(=O)CS:

N-H: CC(=O)[N]CN(C)C(=O)CS + [H] (hydrogen atom), 110.0
C-N: C[C]=O (acetyl radical) + CN(C[NH])C(=O)CS, 99.0
C-H: [CH2]C(=O)NCN(C)C(=O)CS + [H] (hydrogen atom), 98.3
C-H: [CH2]N(CNC(C)=O)C(=O)CS + [H] (hydrogen atom), 93.5
C-N: C[N]CNC(C)=O + O=[C]CS, 93.4
C-H: CC(=O)N[CH]N(C)C(=O)CS + [H] (hydrogen atom), 93.4
C-N: CC(=O)NC[N]C(=O)CS + [CH3] (methyl radical), 92.5
C-N: CC([NH])=O + [CH2]N(C)C(=O)CS, 92.3
C-C: [CH3] (methyl radical) + CN(CN[C]=O)C(=O)CS, 89.3
S-H: CC(=O)NCN(C)C(=O)C[S] + [H] (hydrogen atom), 87.5
C-N: [CH2]NC(C)=O + C[N]C(=O)CS, 87.5
C-H: CC(=O)NCN(C)C(=O)[CH]S + [H] (hydrogen atom), 84.0
C-C: CC(=O)NCN(C)[C]=O + [CH2]S, 79.8
C-S: [CH2]C(=O)N(C)CNC(C)=O + [SH] (sulfanyl radical), 70.1

CC(=O)NCN(C)C(=O)C[N+](=O)[O-]:

N-H: CC(=O)[N]CN(C)C(=O)C[N+](=O)[O-] + [H] (hydrogen atom), 110.7
C-N: C[C]=O (acetyl radical) + CN(C[NH])C(=O)C[N+](=O)[O-], 99.3
C-H: CC(=O)NCN(C)C(=O)[CH][N+](=O)[O-] + [H] (hydrogen atom), 98.9
C-H: [CH2]C(=O)NCN(C)C(=O)C[N+](=O)[O-] + [H] (hydrogen atom), 98.4
C-N: C[N]CNC(C)=O + O=[C]C[N+](=O)[O-], 94.6
C-H: [CH2]N(CNC(C)=O)C(=O)C[N+](=O)[O-] + [H] (hydrogen atom), 93.6
C-H: CC(=O)N[CH]N(C)C(=O)C[N+](=O)[O-] + [H] (hydrogen atom), 92.9
C-N: CC([NH])=O + [CH2]N(C)C(=O)C[N+](=O)[O-], 92.5
C-N: CC(=O)NC[N]C(=O)C[N+](=O)[O-] + [CH3] (methyl radical), 90.7
C-C: [CH3] (methyl radical) + CN(CN[C]=O)C(=O)C[N+](=O)[O-], 90.0
C-N: [CH2]NC(C)=O + C[N]C(=O)C[N+](=O)[O-], 88.1
C-C: CC(=O)NCN(C)[C]=O + [CH2][N+](=O)[O-], 82.6
C-N: [CH2]C(=O)N(C)CNC(C)=O + O=[N+][O-], 52.9